Relaxed molecules: calculated positions (Å); atoms in the order of the SMILES, hydrogens last

## CC(=O)C/C=C(\C)C(C)(C)C

atom,x (Å),y (Å),z (Å)
C1,1.649,3.164,-0.251
C2,2.056,2.112,0.748
O3,3.202,1.729,0.843
C4,0.954,1.532,1.616
C5,-0.085,0.822,0.783
C6,0.021,-0.441,0.349
C7,1.222,-1.284,0.697
C8,-1.061,-1.108,-0.490
C9,-0.521,-1.379,-1.901
C10,-2.316,-0.251,-0.625
C11,-1.458,-2.440,0.157
H12,2.521,3.517,-0.794
H13,1.165,3.997,0.262
H14,0.923,2.746,-0.947
H15,0.479,2.352,2.159
H16,1.420,0.868,2.341
H17,-0.961,1.402,0.523
H18,1.492,-1.946,-0.123
H19,1.007,-1.919,1.559
H20,2.093,-0.679,0.932
H21,0.340,-2.046,-1.889
H22,-1.296,-1.847,-2.509
H23,-0.223,-0.447,-2.384
H24,-3.064,-0.794,-1.204
H25,-2.747,-0.017,0.348
H26,-2.112,0.685,-1.146
H27,-2.235,-2.924,-0.437
H28,-1.848,-2.280,1.163
H29,-0.614,-3.125,0.223

Bonds of each atom but hydrogen, with their lengths:
C1: C2 1.507, H12 1.086, H13 1.091, H14 1.089
C2: C1 1.507, O3 1.212, C4 1.518
O3: C2 1.212
C4: C2 1.518, C5 1.509, H15 1.092, H16 1.088
C5: C4 1.509, C6 1.340, H17 1.082
C6: C5 1.340, C7 1.508, C8 1.523
C7: C6 1.508, H18 1.088, H19 1.092, H20 1.086
C8: C6 1.523, C9 1.535, C10 1.526, C11 1.533
C9: C8 1.535, H21 1.089, H22 1.091, H23 1.091
C10: C8 1.526, H24 1.091, H25 1.090, H26 1.090
C11: C8 1.533, H27 1.091, H28 1.091, H29 1.089

Angles: C1–C2–O3 122°, C1–C2–C4 117°, O3–C2–C4 121°, C2–C4–C5 111°, C4–C5–C6 125°, C5–C6–C7 121°, C5–C6–C8 122°, C7–C6–C8 117°, C6–C8–C9 109°, C6–C8–C10 113°, C6–C8–C11 109°, C9–C8–C10 108°, C9–C8–C11 109°, C10–C8–C11 108°

## NCc1cccnc1Cl

atom,x (Å),y (Å),z (Å)
N1,2.390,0.903,0.566
C2,1.719,-0.361,0.280
C3,0.229,-0.267,0.069
C4,-0.332,-0.368,-1.198
C5,-1.707,-0.244,-1.368
C6,-2.488,-0.023,-0.246
N7,-1.980,0.076,0.989
C8,-0.676,-0.044,1.114
Cl9,-0.063,0.088,2.737
H10,2.173,1.581,-0.153
H11,2.050,1.283,1.440
H12,2.166,-0.790,-0.617
H13,1.930,-1.044,1.102
H14,0.312,-0.547,-2.049
H15,-2.160,-0.320,-2.344
H16,-3.561,0.079,-0.322

Bonds of each atom but hydrogen, with their lengths:
N1: C2 1.459, H10 1.012, H11 1.012
C2: N1 1.459, C3 1.508, H12 1.090, H13 1.089
C3: C2 1.508, C4 1.389, C8 1.400
C4: C3 1.389, C5 1.391, H14 1.082
C5: C4 1.391, C6 1.385, H15 1.079
C6: C5 1.385, N7 1.339, H16 1.081
N7: C6 1.339, C8 1.315
C8: C3 1.400, N7 1.315, Cl9 1.740
Cl9: C8 1.740

Angles: N1–C2–C3 115°, C2–C3–C4 121°, C2–C3–C8 123°, C4–C3–C8 116°, C3–C4–C5 120°, C4–C5–C6 118°, C5–C6–N7 123°, C6–N7–C8 117°, C3–C8–N7 126°, C3–C8–Cl9 119°, N7–C8–Cl9 116°

## C=CCC(=O)O[C@@H](C)COC(F)(F)F

atom,x (Å),y (Å),z (Å)
C1,-1.910,3.716,-1.100
C2,-2.076,2.830,-0.121
C3,-2.031,1.352,-0.337
C4,-1.063,0.658,0.588
O5,-0.577,1.133,1.581
O6,-0.826,-0.599,0.167
C7,0.066,-1.384,0.978
C8,-0.238,-2.832,0.674
C9,1.498,-0.995,0.695
O10,1.788,-1.354,-0.665
C11,3.007,-1.010,-1.091
F12,3.136,-1.403,-2.345
F13,3.982,-1.580,-0.370
F14,3.219,0.309,-1.040
H15,-1.961,4.777,-0.907
H16,-1.717,3.403,-2.117
H17,-2.253,3.165,0.892
H18,-1.768,1.106,-1.365
H19,-3.010,0.901,-0.148
H20,-0.125,-1.151,2.026
H21,-1.269,-3.058,0.937
H22,-0.090,-3.038,-0.382
H23,0.420,-3.479,1.253
H24,2.163,-1.542,1.364
H25,1.636,0.075,0.833

Bonds of each atom but hydrogen, with their lengths:
C1: C2 1.331, H15 1.080, H16 1.081
C2: C1 1.331, C3 1.494, H17 1.082
C3: C2 1.494, C4 1.508, H18 1.089, H19 1.094
C4: C3 1.508, O5 1.203, O6 1.347
O5: C4 1.203
O6: C4 1.347, C7 1.439
C7: O6 1.439, C8 1.510, C9 1.511, H20 1.090
C8: C7 1.510, H21 1.088, H22 1.086, H23 1.089
C9: C7 1.511, O10 1.436, H24 1.090, H25 1.088
O10: C9 1.436, C11 1.336
C11: O10 1.336, F12 1.320, F13 1.340, F14 1.337
F12: C11 1.320
F13: C11 1.340
F14: C11 1.337

Angles: C1–C2–C3 123°, C2–C3–C4 113°, C3–C4–O5 126°, C3–C4–O6 111°, O5–C4–O6 124°, C4–O6–C7 116°, O6–C7–C8 107°, O6–C7–C9 110°, C8–C7–C9 114°, C7–C9–O10 108°, C9–O10–C11 115°, O10–C11–F12 108°, O10–C11–F13 113°, O10–C11–F14 113°, F12–C11–F13 108°, F12–C11–F14 108°, F13–C11–F14 106°

## COC(=O)CC(=O)OC(=O)Cc1ccco1

atom,x (Å),y (Å),z (Å)
C1,1.804,0.665,1.495
O2,1.932,0.375,0.096
C3,1.965,-0.925,-0.216
O4,1.930,-1.822,0.582
C5,2.080,-1.098,-1.714
C6,1.272,-0.070,-2.458
O7,1.637,0.630,-3.345
O8,-0.042,-0.110,-1.998
C9,-0.701,1.061,-1.704
O10,-0.237,2.151,-1.827
C11,-2.056,0.726,-1.125
C12,-1.935,0.210,0.267
C13,-2.245,0.742,1.476
C14,-1.896,-0.247,2.451
C15,-1.395,-1.297,1.758
O16,-1.410,-1.037,0.423
H17,1.840,1.746,1.567
H18,0.856,0.285,1.868
H19,2.622,0.211,2.048
H20,3.120,-1.006,-2.016
H21,1.718,-2.094,-1.963
H22,-2.644,1.639,-1.113
H23,-2.542,-0.016,-1.759
H24,-2.674,1.714,1.646
H25,-2.004,-0.182,3.520
H26,-0.992,-2.251,2.043

Bonds of each atom but hydrogen, with their lengths:
C1: O2 1.434, H17 1.084, H18 1.087, H19 1.087
O2: C1 1.434, C3 1.337
C3: O2 1.337, O4 1.201, C5 1.512
O4: C3 1.201
C5: C3 1.512, C6 1.504, H20 1.087, H21 1.089
C6: C5 1.504, O7 1.187, O8 1.393
O7: C6 1.187
O8: C6 1.393, C9 1.375
C9: O8 1.375, O10 1.191, C11 1.511
O10: C9 1.191
C11: C9 1.511, C12 1.489, H22 1.086, H23 1.090
C12: C11 1.489, C13 1.357, O16 1.362
C13: C12 1.357, C14 1.432, H24 1.076
C14: C13 1.432, C15 1.354, H25 1.076
C15: C14 1.354, O16 1.360, H26 1.074
O16: C12 1.362, C15 1.360

Angles: C1–O2–C3 115°, O2–C3–O4 125°, O2–C3–C5 110°, O4–C3–C5 125°, C3–C5–C6 112°, C5–C6–O7 127°, C5–C6–O8 109°, O7–C6–O8 124°, C6–O8–C9 120°, O8–C9–O10 125°, O8–C9–C11 109°, O10–C9–C11 126°, C9–C11–C12 111°, C11–C12–C13 133°, C11–C12–O16 117°, C13–C12–O16 110°, C12–C13–C14 106°, C13–C14–C15 106°, C14–C15–O16 110°, C12–O16–C15 107°

## O[C@H](CC(F)(F)F)[C@@H](O)Cc1ccccc1

atom,x (Å),y (Å),z (Å)
O1,-2.641,1.576,-0.719
C2,-1.940,0.518,-1.349
C3,-2.799,-0.714,-1.123
C4,-2.297,-1.970,-1.780
F5,-3.215,-2.940,-1.726
F6,-1.190,-2.454,-1.191
F7,-1.995,-1.780,-3.071
C8,-0.512,0.441,-0.819
O9,0.013,1.736,-1.091
C10,-0.413,0.110,0.670
C11,1.019,0.155,1.127
C12,1.546,1.295,1.735
C13,2.892,1.353,2.091
C14,3.726,0.271,1.843
C15,3.210,-0.873,1.240
C16,1.868,-0.927,0.884
H17,-2.061,2.342,-0.770
H18,-1.866,0.710,-2.423
H19,-3.787,-0.514,-1.535
H20,-2.919,-0.914,-0.060
H21,0.041,-0.307,-1.393
H22,0.887,1.795,-0.694
H23,-0.818,-0.887,0.840
H24,-1.018,0.826,1.226
H25,0.896,2.136,1.937
H26,3.284,2.243,2.563
H27,4.770,0.313,2.120
H28,3.851,-1.721,1.050
H29,1.469,-1.819,0.417

Bonds of each atom but hydrogen, with their lengths:
O1: C2 1.417, H17 0.962
C2: O1 1.417, C3 1.519, C8 1.525, H18 1.094
C3: C2 1.519, C4 1.504, H19 1.089, H20 1.088
C4: C3 1.504, F5 1.337, F6 1.344, F7 1.339
F5: C4 1.337
F6: C4 1.344
F7: C4 1.339
C8: C2 1.525, O9 1.424, C10 1.529, H21 1.093
O9: C8 1.424, H22 0.962
C10: C8 1.529, C11 1.504, H23 1.089, H24 1.090
C11: C10 1.504, C12 1.395, C16 1.397
C12: C11 1.395, C13 1.393, H25 1.082
C13: C12 1.393, C14 1.388, H26 1.081
C14: C13 1.388, C15 1.392, H27 1.081
C15: C14 1.392, C16 1.389, H28 1.080
C16: C11 1.397, C15 1.389, H29 1.083

Angles: O1–C2–C3 105°, O1–C2–C8 110°, C3–C2–C8 116°, C2–C3–C4 115°, C3–C4–F5 111°, C3–C4–F6 113°, C3–C4–F7 112°, F5–C4–F6 107°, F5–C4–F7 107°, F6–C4–F7 107°, C2–C8–O9 103°, C2–C8–C10 114°, O9–C8–C10 111°, C8–C10–C11 111°, C10–C11–C12 121°, C10–C11–C16 120°, C12–C11–C16 119°, C11–C12–C13 121°, C12–C13–C14 120°, C13–C14–C15 120°, C14–C15–C16 120°, C11–C16–C15 121°

## OCCC/N=C/c1ccc(C(F)(F)F)cc1

atom,x (Å),y (Å),z (Å)
O1,-2.236,1.223,-2.402
C2,-3.520,1.367,-1.824
C3,-3.469,1.715,-0.344
C4,-2.990,0.558,0.527
N5,-1.657,0.128,0.135
C6,-0.759,0.091,1.034
C7,0.624,-0.323,0.757
C8,1.022,-0.738,-0.517
C9,2.332,-1.123,-0.743
C10,3.254,-1.097,0.303
C11,4.658,-1.560,0.045
F12,5.505,-1.159,0.997
F13,5.121,-1.103,-1.123
F14,4.730,-2.898,-0.007
C15,2.870,-0.689,1.573
C16,1.554,-0.301,1.794
H17,-1.739,0.653,-1.801
H18,-4.112,0.454,-1.961
H19,-4.016,2.165,-2.375
H20,-4.470,1.996,-0.012
H21,-2.817,2.579,-0.202
H22,-3.659,-0.294,0.377
H23,-3.026,0.833,1.587
H24,-0.982,0.369,2.070
H25,0.299,-0.758,-1.318
H26,2.644,-1.439,-1.728
H27,3.590,-0.671,2.377
H28,1.248,0.022,2.780

Bonds of each atom but hydrogen, with their lengths:
O1: C2 1.415, H17 0.966
C2: O1 1.415, C3 1.521, H18 1.097, H19 1.089
C3: C2 1.521, C4 1.525, H20 1.091, H21 1.092
C4: C3 1.525, N5 1.454, H22 1.094, H23 1.096
N5: C4 1.454, C6 1.271
C6: N5 1.271, C7 1.470, H24 1.096
C7: C6 1.470, C8 1.398, C16 1.393
C8: C7 1.398, C9 1.384, H25 1.079
C9: C8 1.384, C10 1.395, H26 1.080
C10: C9 1.395, C11 1.501, C15 1.388
C11: C10 1.501, F12 1.336, F13 1.337, F14 1.341
F12: C11 1.336
F13: C11 1.337
F14: C11 1.341
C15: C10 1.388, C16 1.390, H27 1.079
C16: C7 1.393, C15 1.390, H28 1.082

Angles: O1–C2–C3 113°, C2–C3–C4 113°, C3–C4–N5 111°, C4–N5–C6 118°, N5–C6–C7 123°, C6–C7–C8 122°, C6–C7–C16 119°, C8–C7–C16 120°, C7–C8–C9 120°, C8–C9–C10 120°, C9–C10–C11 119°, C9–C10–C15 121°, C11–C10–C15 120°, C10–C11–F12 112°, C10–C11–F13 112°, C10–C11–F14 111°, F12–C11–F13 107°, F12–C11–F14 107°, F13–C11–F14 107°, C10–C15–C16 119°, C7–C16–C15 121°

## C[S@@](=O)[C@H]1C(=O)OC[C@@H]1c1ccc(C#N)cc1

atom,x (Å),y (Å),z (Å)
C1,-0.072,0.112,-4.050
S2,-0.459,1.361,-2.827
O3,-1.920,1.320,-2.590
C4,0.286,0.458,-1.409
C5,1.792,0.625,-1.441
O6,2.574,0.055,-2.145
O7,2.158,1.566,-0.546
C8,0.999,2.139,0.091
C9,-0.139,1.135,-0.105
C10,-0.280,0.123,1.005
C11,0.820,-0.339,1.727
C12,0.662,-1.299,2.717
C13,-0.608,-1.807,2.992
C14,-0.776,-2.796,4.018
N15,-0.912,-3.593,4.847
C16,-1.715,-1.356,2.272
C17,-1.545,-0.397,1.285
H18,-0.624,-0.789,-3.793
H19,1.002,-0.064,-4.048
H20,-0.402,0.498,-5.011
H21,-0.011,-0.585,-1.493
H22,0.783,3.090,-0.397
H23,1.250,2.312,1.133
H24,-1.093,1.645,-0.240
H25,1.811,0.044,1.520
H26,1.514,-1.657,3.276
H27,-2.696,-1.752,2.491
H28,-2.400,-0.046,0.723

Bonds of each atom but hydrogen, with their lengths:
C1: S2 1.790, H18 1.087, H19 1.088, H20 1.087
S2: C1 1.790, O3 1.481, C4 1.839
O3: S2 1.481
C4: S2 1.839, C5 1.516, C9 1.529, H21 1.088
C5: C4 1.516, O6 1.197, O7 1.349
O6: C5 1.197
O7: C5 1.349, C8 1.441
C8: O7 1.441, C9 1.530, H22 1.091, H23 1.086
C9: C4 1.529, C8 1.530, C10 1.509, H24 1.090
C10: C9 1.509, C11 1.395, C17 1.396
C11: C10 1.395, C12 1.388, H25 1.082
C12: C11 1.388, C13 1.395, H26 1.080
C13: C12 1.395, C14 1.435, C16 1.395
C14: C13 1.435, N15 1.158
N15: C14 1.158
C16: C13 1.395, C17 1.387, H27 1.080
C17: C10 1.396, C16 1.387, H28 1.082

Angles: C1–S2–O3 108°, C1–S2–C4 96°, O3–S2–C4 105°, S2–C4–C5 109°, S2–C4–C9 109°, C5–C4–C9 104°, C4–C5–O6 128°, C4–C5–O7 109°, O6–C5–O7 123°, C5–O7–C8 111°, O7–C8–C9 106°, C4–C9–C8 101°, C4–C9–C10 111°, C8–C9–C10 115°, C9–C10–C11 122°, C9–C10–C17 119°, C11–C10–C17 119°, C10–C11–C12 121°, C11–C12–C13 120°, C12–C13–C14 120°, C12–C13–C16 120°, C14–C13–C16 120°, C13–C14–N15 180°, C13–C16–C17 120°, C10–C17–C16 121°

## CP(C)CC=C=CO

atom,x (Å),y (Å),z (Å)
C1,-2.194,1.363,-1.427
P2,-0.777,0.210,-1.624
C3,0.601,1.371,-1.277
C4,-0.878,-0.616,0.033
C5,0.270,-1.559,0.234
C6,1.238,-1.371,1.099
C7,2.202,-1.171,1.962
O8,2.231,-1.628,3.256
H9,-3.127,0.802,-1.443
H10,-2.131,1.928,-0.495
H11,-2.209,2.061,-2.264
H12,0.426,1.944,-0.364
H13,0.715,2.058,-2.114
H14,1.528,0.810,-1.169
H15,-1.821,-1.168,0.052
H16,-0.900,0.135,0.826
H17,0.303,-2.430,-0.416
H18,3.093,-0.611,1.717
H19,1.427,-2.128,3.414

Bonds of each atom but hydrogen, with their lengths:
C1: P2 1.837, H9 1.089, H10 1.092, H11 1.090
P2: C1 1.837, C3 1.835, C4 1.854
C3: P2 1.835, H12 1.092, H13 1.089, H14 1.089
C4: P2 1.854, C5 1.499, H15 1.093, H16 1.092
C5: C4 1.499, C6 1.312, H17 1.087
C6: C5 1.312, C7 1.309
C7: C6 1.309, O8 1.373, H18 1.081
O8: C7 1.373, H19 0.960

Angles: C1–P2–C3 99°, C1–P2–C4 98°, C3–P2–C4 99°, P2–C4–C5 111°, C4–C5–C6 124°, C5–C6–C7 179°, C6–C7–O8 126°